Enthalpies of isomers, computed (gas phase, 298.15 K, from a machine-learned potential, ±0.7 kcal/mol):

C16H19N3O2:

| isomer | enthalpy above the lowest of these (kcal/mol) |
| --- | --- |
| CC(=O)Nc1cc(C)nc(CCc2cccc(C)c2O)n1 | 0.0 |
| CC(=O)Nc1cc(NC(=O)c2ccc[nH]2)cc(C(C)C)c1 | 5.9 |
| CC(C)(C)c1cccc(OC(=O)c2cc(N)cnc2N)c1 | 15.0 |
| NC(=O)[C@H]1CCCC[C@@H]1OCc1ncnc2ccccc12 | 18.9 |
| COc1cccc2nc(C(=O)NC3CCCCC3)ncc12 | 24.1 |
| CNNc1cc(OC(=O)c2ccc(C)cc2C)ccc1N | 47.4 |
| C[C@](CCO)(CNC(=O)c1cccnn1)c1ccccc1 | 49.0 |
| COC(=O)c1ccc([C@H](CN(C)C)c2cccnn2)cc1 | 64.7 |
| CN(C)c1ccnnc1CC(=O)c1ccccc1CCO | 71.9 |
| O=C(c1ccncn1)[C@H](CCC1CCCC1)c1ccon1 | 73.8 |
| Cc1nnccc1C[C@H]1CCCCCc2onc(C=O)c21 | 90.3 |
| CN(c1ccc([N+](=O)[O-])nc1)c1ccccc1C(C)(C)C | 103.9 |

C8H13NO2:

| isomer | enthalpy above the lowest of these (kcal/mol) |
| --- | --- |
| C#CCNC(=O)OCC(C)C | 0.0 |
| O=[N+]([O-])[C@H]1C[C@@H]2CCCC[C@@H]21 | 41.5 |